Computed geometry (gas phase, Å, at the energy minimum):

19
C9H5BrN2O2
C -2.442 1.082 0.759
O 1.393 -0.480 -3.794
O 3.103 -1.282 -2.725
N 1.986 -0.782 -2.780
C -1.781 0.835 -0.412
C 2.009 -0.899 -0.300
H 2.990 -1.338 -0.367
H -2.204 1.077 -1.376
C -1.882 0.761 2.016
C -0.497 0.243 -0.361
H -0.199 -0.061 3.031
C 1.371 -0.665 0.888
H 1.843 -0.922 1.827
H -2.440 0.972 2.916
C -0.639 0.189 2.075
Br -4.150 1.877 0.723
C 0.084 -0.082 0.889
N 0.140 0.006 -1.540
C 1.315 -0.533 -1.468

Structure: O=[N+]([O-])c1ccc2ccc(Br)cc2n1

19
C9H5ClN2O2
H -1.837 -1.782 -1.187
C -1.131 -0.982 -1.351
O -1.212 -1.914 3.376
C 0.716 1.102 -1.741
C -0.441 -0.438 -0.243
C 0.883 0.597 1.941
C -0.065 -0.442 1.987
N -0.384 -1.031 3.322
N -0.708 -0.956 0.988
H 1.873 1.922 0.592
Cl -1.711 -1.121 -3.969
C 0.042 0.570 -2.808
H 1.425 1.905 -1.890
H 0.203 0.937 -3.810
O 0.229 -0.564 4.275
C 1.155 1.121 0.705
C -0.883 -0.477 -2.598
H 1.355 0.942 2.844
C 0.491 0.612 -0.433

Structure: O=[N+]([O-])c1ccc2ccc(Cl)cc2n1